# Computed bond strengths of CS(=O)(=O)C1=CC1C=O (gas phase, 298.15 K, ±2 kJ/mol)

bond: radicals formed, bond dissociation enthalpy (kJ/mol)
C-S: [CH3] + O=CC1C=C1[S](=O)=O, 312
C-S: C[S](=O)=O + O=CC1[C]=C1, 315
C-C: CS(=O)(=O)C1=C[CH]1 + [CH]=O, 330
C-H: [CH2]S(=O)(=O)C1=CC1C=O + [H], 438
C-H: CS(=O)(=O)C1=[C]C1C=O + [H], 469
C-H: CS(=O)(=O)C1=C[C]1C=O + [H], 389
C-H: CS(=O)(=O)C1=CC1[C]=O + [H], 378